Distorted molecules, calculated positions (Å), relaxed positions (Å), forces (eV/Å, ±0.009) and work on the way back, half of force times distance (eV). Atoms in the order of the SMILES, hydrogens last

**CC(=O)OC=C=O**

atom x y z x0 y0 z0 Fx Fy Fz work
C1 0.207 1.608 1.086 0.193 1.556 1.149 0.504 -1.537 5.433 0.208
C2 0.129 0.515 0.204 0.142 0.494 0.100 0.127 -4.061 -9.222 0.523
O3 0.339 0.572 -1.128 0.413 0.635 -1.071 -0.351 0.884 5.317 0.166
O4 -0.292 -0.688 0.528 -0.275 -0.685 0.571 -0.435 -0.796 1.753 0.033
C5 -0.415 -1.716 -0.491 -0.371 -1.680 -0.397 -1.110 0.764 7.210 0.328
C6 -0.130 -1.440 -1.664 -0.080 -1.518 -1.683 2.293 1.362 -7.399 0.074
O7 0.136 -1.538 -2.805 0.104 -1.635 -2.825 -0.480 -0.046 0.566 0.004
H8 0.940 2.251 0.721 0.926 2.303 0.863 0.701 1.488 -0.353 0.009
H9 -0.788 1.953 1.224 -0.784 2.032 1.210 -0.685 1.025 -0.148 0.040
H10 0.488 1.233 2.251 0.431 1.130 2.119 -0.479 0.885 -3.250 0.183
H11 -0.679 -2.677 -0.104 -0.701 -2.633 -0.032 -0.086 0.030 0.095 0.005

Sum of the work: 1.573 eV. Energy above the relaxed shape: 1.695 eV

**FC(F)(F)Oc1cc(S)no1**

atom x y z x0 y0 z0 Fx Fy Fz work
F1 0.350 -0.547 3.526 0.375 -0.555 3.578 0.673 -0.187 0.446 0.021
C2 0.599 -0.598 2.220 0.572 -0.556 2.281 -1.600 0.178 2.770 0.110
F3 1.718 -0.002 1.971 1.731 0.033 2.015 0.866 0.556 -0.555 0.003
F4 0.682 -1.853 1.891 0.644 -1.809 1.851 0.063 -0.777 -0.851 -0.001
O5 -0.507 0.038 1.735 -0.476 0.112 1.720 0.554 -0.115 0.100 0.004
C6 -0.474 0.262 0.444 -0.477 0.245 0.376 0.217 -0.077 -3.117 0.106
C7 0.377 -0.114 -0.610 0.343 -0.143 -0.626 -2.576 0.467 1.923 0.022
C8 -0.375 0.325 -1.719 -0.337 0.373 -1.766 2.307 0.277 -1.171 0.078
S9 0.156 0.286 -3.402 0.200 0.215 -3.416 3.109 -1.757 1.532 0.120
N10 -1.343 1.059 -1.399 -1.445 1.000 -1.460 -4.029 1.425 0.432 0.150
O11 -1.553 0.943 0.016 -1.535 0.916 -0.054 1.834 -0.398 -0.716 0.047
H12 1.235 -0.691 -0.591 1.260 -0.697 -0.579 1.322 -0.894 0.150 0.020
H13 -0.813 0.779 -4.009 -0.855 0.865 -3.922 -2.739 1.304 -0.945 0.072

Sum of the work: 0.752 eV. Energy above the relaxed shape: 0.775 eV

**Nc1ccc(/C=C/C=C\C=C\C(F)F)cc1**

atom x y z x0 y0 z0 Fx Fy Fz work
N1 -0.494 -4.513 -3.517 -0.494 -4.513 -3.517 -0.024 0.048 0.018 0.000
C2 -0.036 -3.571 -2.598 -0.036 -3.571 -2.598 -0.031 -0.010 -0.028 0.000
C3 -0.833 -2.474 -2.248 -0.833 -2.474 -2.248 0.006 -0.016 -0.010 0.000
C4 -0.406 -1.567 -1.296 -0.406 -1.567 -1.296 -0.024 0.046 0.018 0.000
C5 0.829 -1.714 -0.650 0.829 -1.714 -0.650 -0.003 -0.013 -0.016 0.000
C6 1.328 -0.781 0.351 1.328 -0.781 0.351 0.030 -0.020 0.017 0.000
C7 0.728 0.345 0.788 0.728 0.345 0.788 -0.012 0.036 0.008 0.000
C8 1.336 1.194 1.784 1.336 1.194 1.784 -0.208 -0.031 -0.146 0.000
C9 0.834 2.347 2.281 0.834 2.347 2.281 1.553 0.088 1.043 0.000
C10 -0.364 3.002 1.973 -0.424 2.952 1.899 -2.744 -3.732 -4.302 0.335
C11 -0.872 4.107 2.408 -0.872 4.107 2.408 -0.231 2.577 1.625 0.000
C12 -2.166 4.696 1.989 -2.166 4.696 1.989 -0.010 -0.149 -0.082 0.000
F13 -2.982 4.872 3.067 -2.982 4.872 3.067 0.058 -0.019 -0.024 0.000
F14 -1.977 5.935 1.454 -1.977 5.935 1.454 0.028 -0.032 0.021 0.000
C15 1.611 -2.817 -1.005 1.611 -2.817 -1.005 -0.007 0.010 -0.002 0.000
C16 1.193 -3.732 -1.960 1.193 -3.732 -1.960 0.013 -0.006 0.012 0.000
H17 -1.168 -4.162 -4.177 -1.168 -4.162 -4.177 0.016 -0.014 0.016 0.000
H18 0.229 -5.044 -3.970 0.229 -5.044 -3.970 0.019 -0.014 -0.012 0.000
H19 -1.794 -2.341 -2.728 -1.794 -2.341 -2.728 0.004 0.000 0.006 0.000
H20 -1.049 -0.731 -1.053 -1.049 -0.731 -1.053 0.022 -0.022 -0.005 0.000
H21 2.293 -1.034 0.780 2.293 -1.034 0.780 -0.006 0.001 -0.007 0.000
H22 -0.233 0.632 0.381 -0.233 0.632 0.381 0.000 0.016 0.009 0.000
H23 2.295 0.861 2.163 2.295 0.861 2.163 -0.012 0.029 0.013 0.000
H24 1.411 2.879 3.026 1.411 2.879 3.026 0.321 -0.158 0.096 0.000
H25 -1.037 2.443 1.163 -1.037 2.443 1.163 1.364 1.108 1.624 0.000
H26 -0.309 4.665 3.146 -0.309 4.665 3.146 -0.147 0.300 0.110 0.000
H27 -2.699 4.090 1.258 -2.699 4.090 1.258 0.016 -0.013 -0.002 0.000
H28 2.570 -2.958 -0.522 2.570 -2.958 -0.522 0.009 -0.005 0.000 0.000
H29 1.820 -4.577 -2.211 1.820 -4.577 -2.211 0.003 -0.004 0.000 0.000

Sum of the work: 0.335 eV. Energy above the relaxed shape: 0.355 eV

**CC(=O)OC[C@@H](O)[C@H](O)Cc1ccccc1**

atom x y z x0 y0 z0 Fx Fy Fz work
C1 4.440 0.615 -0.533 4.437 0.633 -0.527 -0.294 0.274 0.730 0.005
C2 3.112 1.286 -0.612 3.094 1.291 -0.601 -1.313 0.251 0.899 0.017
O3 2.808 2.199 -1.342 2.805 2.189 -1.359 0.336 -0.067 -0.303 0.002
O4 2.230 0.785 0.291 2.239 0.753 0.273 0.766 -0.484 -0.221 0.013
C5 0.924 1.383 0.411 0.937 1.373 0.393 0.359 0.225 -1.624 0.016
C6 -0.025 1.102 -0.779 -0.017 1.112 -0.761 0.785 1.231 0.379 0.013
O7 0.064 2.100 -1.826 0.073 2.076 -1.798 -0.508 -0.826 0.720 0.018
C8 0.148 -0.265 -1.363 0.107 -0.286 -1.364 -1.190 -0.884 -0.166 0.034
O9 -0.819 -0.415 -2.399 -0.826 -0.399 -2.423 0.107 1.416 -0.965 0.023
C10 -0.119 -1.404 -0.364 -0.140 -1.424 -0.377 -1.052 -0.810 -1.817 0.031
C11 -1.366 -1.275 0.472 -1.363 -1.267 0.488 1.455 0.195 0.702 0.009
C12 -2.647 -1.219 -0.027 -2.645 -1.218 -0.066 0.551 -0.305 -3.925 0.077
C13 -3.727 -1.033 0.743 -3.759 -1.044 0.746 -2.373 -0.006 0.946 0.039
C14 -3.641 -0.916 2.126 -3.615 -0.922 2.125 1.536 -0.219 -0.855 0.021
C15 -2.378 -0.992 2.661 -2.347 -0.983 2.688 1.642 0.154 2.008 0.053
C16 -1.218 -1.164 1.843 -1.233 -1.153 1.872 -0.445 0.215 1.675 0.029
H17 5.091 1.144 -1.190 5.118 1.127 -1.210 0.543 0.041 -0.532 0.012
H18 4.830 0.673 0.488 4.816 0.681 0.491 -0.168 0.001 -0.164 0.001
H19 4.332 -0.428 -0.778 4.337 -0.417 -0.794 0.072 -0.324 -0.233 0.000
H20 0.546 0.971 1.311 0.535 0.940 1.303 -0.437 -0.387 0.714 0.006
H21 1.056 2.446 0.505 1.067 2.447 0.523 -0.078 0.505 0.111 0.001
H22 -1.021 1.233 -0.384 -1.026 1.210 -0.355 -0.428 -0.259 0.092 0.005
H23 0.997 2.273 -1.899 1.008 2.299 -1.896 0.750 0.354 -0.254 0.008
H24 1.135 -0.398 -1.798 1.123 -0.398 -1.764 0.332 0.102 0.103 0.000
H25 -0.804 0.453 -2.895 -0.793 0.445 -2.888 -0.027 -1.362 0.765 0.008
H26 0.726 -1.508 0.249 0.741 -1.524 0.259 1.110 -0.114 1.034 0.014
H27 -0.178 -2.353 -0.972 -0.213 -2.337 -0.970 0.046 0.933 0.453 0.007
H28 -2.780 -1.298 -1.158 -2.757 -1.304 -1.138 0.212 0.080 1.721 0.019
H29 -4.712 -1.037 0.295 -4.744 -1.003 0.300 0.027 0.127 -0.127 0.001
H30 -4.470 -0.791 2.746 -4.485 -0.786 2.753 -1.224 0.185 0.712 0.012
H31 -2.245 -0.889 3.800 -2.224 -0.899 3.759 -0.146 -0.224 -1.928 0.039
H32 -0.221 -1.197 2.348 -0.247 -1.210 2.319 -0.947 -0.018 -0.650 0.022

Sum of the work: 0.556 eV. Energy above the relaxed shape: 0.563 eV